Electron affinities of radicals (calculated, gas phase, 298.15 K, from a machine-learned potential, ±3 kJ/mol)

radical	anion	electron affinity (kJ/mol)
N#C[CH]C=Cc1cccc(Cc2ccccc2)c1	N#C[CH-]C=Cc1cccc(Cc2ccccc2)c1	196.4